Isomers, computed (gas phase, 298.15 K)

C12H19N5O4 (±0.3 kcal/mol)

isomer: enthalpy above the lowest of these (kcal/mol)
N#C[C@@H]1CCO[C@H]1N(C(=O)OCCN)C(=O)[C@@H]1CNCN1: 0.0
N#C[C@@H]1CCO[C@H]1N(C(=O)OCCN)C(=O)[C@H]1CNCN1: 3.1
N#C[C@@H]1CCO[C@@H]1N(C(=O)OCCN)C(=O)[C@@H]1CNCN1: 0.9
N#C[C@@H]1CCO[C@@H]1N(C(=O)OCCN)C(=O)[C@H]1CNCN1: 3.1

C6H11NO2Si (±0.5 kcal/mol)

C=CC/C=N/OC(=O)C[SiH3]: 54.6
CC(=O)C/C=N/C(=O)C[SiH3]: 15.6
C=C[C@@H](O/C=C/[SiH3])C(N)=O: 29.1
CC#C[SiH2]OCNC(C)=O: 0.0
C=C[C@@H](N/C=C/[SiH3])C(=O)O: 24.4

C4H4N2O3 (±0.19 kcal/mol)

N#CCO/C=C/[N+](=O)[O-]: 0.0
N#CCO/C=C\[N+](=O)[O-]: 4.2

C5H8O3S (±0.19 kcal/mol)

CS[C@@H]1C[C@@H](O)OC1=O: 0.7
CS[C@@H]1C[C@H](O)OC1=O: 0.0

C11H12O3S (±0.2 kcal/mol)

C=C[C@@H](OC(=O)C[C@@H]1CO1)c1cccs1: 0.1
C=C[C@@H](OC(=O)C[C@H]1CO1)c1cccs1: 0.0

C6H3N5O4S (±0.3 kcal/mol)

N#CO/N=C(/C=N\O)c1nnc(C(=O)O)s1: 2.4
N#CO/N=C(/C=N/O)c1nnc(C(=O)O)s1: 0.4
N#CO/N=C(\C=N/O)c1nnc(C(=O)O)s1: 0.8
N#CO/N=C(\C=N\O)c1nnc(C(=O)O)s1: 0.0

C5H9NO4S (±0.5 kcal/mol)

C[S@@](=O)CC(=O)[C@@H](O)C(N)=O: 0.0
CS(=O)(=O)C(=O)/C=C/[C@@H](N)O: 23.5
CS(=O)(=O)C[C@@H](O)[C@@H](O)C#N: 12.5
CS(=O)(=O)[C@@H](O)/C=C\C(N)=O: 2.6

C12H13N3 (±0.2 kcal/mol)

CC[C@@H]1[C@@H](C#N)[C@H]1/N=C/c1ccncc1: 0.8
CC[C@@H]1[C@@H](C#N)[C@@H]1/N=C/c1ccncc1: 0.0
CC[C@@H]1[C@@H](C#N)[C@@H]1/N=C\c1ccncc1: 5.0
CC[C@@H]1[C@@H](C#N)[C@H]1/N=C\c1ccncc1: 6.4